# Bond strengths (calculated, gas phase, 298.15 K, ±0.4 kcal/mol)

## CSCOCC#N

| bond | radicals formed | bond dissociation enthalpy (kcal/mol) |
| --- | --- | --- |
| C-C | [CH2]OCSC + [C]#N | 114.6 |
| C-H | [CH2]SCOCC#N + [H] (hydrogen atom) | 97.3 |
| C-H | CS[CH]OCC#N + [H] (hydrogen atom) | 95.3 |
| C-H | CSCO[CH]C#N + [H] (hydrogen atom) | 88.9 |
| C-O | [CH2]SC + N#CC[O] | 82.1 |
| C-S | [CH3] (methyl radical) + N#CCOC[S] | 74.6 |
| C-O | CSC[O] + [CH2]C#N | 74.5 |
| C-S | C[S] + [CH2]OCC#N | 73.1 |

## CSCOCC(=O)O

| bond | radicals formed | bond dissociation enthalpy (kcal/mol) |
| --- | --- | --- |
| O-H | CSCOCC([O])=O + [H] (hydrogen atom) | 110.8 |
| C-O | CSCOC[C]=O + [OH] (hydroxyl radical) | 108.6 |
| C-H | [CH2]SCOCC(=O)O + [H] (hydrogen atom) | 94.8 |
| C-H | CS[CH]OCC(=O)O + [H] (hydrogen atom) | 94.5 |
| C-H | CSCO[CH]C(=O)O + [H] (hydrogen atom) | 89.0 |
| C-C | [CH2]OCSC + O=[C]O | 88.1 |
| C-O | [CH2]SC + [O]CC(=O)O | 80.9 |
| C-O | CSC[O] + [CH2]C(=O)O | 78.9 |
| C-S | [CH3] (methyl radical) + O=C(O)COC[S] | 74.3 |
| C-S | C[S] + [CH2]OCC(=O)O | 72.9 |

## CSCOCC(C)C

| bond | radicals formed | bond dissociation enthalpy (kcal/mol) |
| --- | --- | --- |
| C-H | [CH2]C(C)COCSC + [H] (hydrogen atom) | 102.1 |
| C-H | CSCOC[C](C)C + [H] (hydrogen atom) | 97.8 |
| C-H | CSCO[CH]C(C)C + [H] (hydrogen atom) | 96.1 |
| C-H | [CH2]SCOCC(C)C + [H] (hydrogen atom) | 94.5 |
| C-H | CS[CH]OCC(C)C + [H] (hydrogen atom) | 93.4 |
| C-C | C[CH]COCSC + [CH3] (methyl radical) | 89.9 |
| C-C | [CH2]OCSC + C[CH]C (isopropyl radical) | 86.4 |
| C-O | CSC[O] + [CH2]C(C)C | 85.8 |
| C-O | [CH2]SC + CC(C)C[O] | 79.4 |
| C-S | [CH3] (methyl radical) + CC(C)COC[S] | 74.3 |
| C-S | C[S] + [CH2]OCC(C)C | 71.3 |

## CSCOCC(F)(F)F

| bond | radicals formed | bond dissociation enthalpy (kcal/mol) |
| --- | --- | --- |
| C-F | CSCOC[C](F)F + [F] (fluorine atom) | 127.1 |
| C-H | CSCO[CH]C(F)(F)F + [H] (hydrogen atom) | 96.7 |
| C-C | [CH2]OCSC + F[C](F)F | 95.3 |
| C-H | [CH2]SCOCC(F)(F)F + [H] (hydrogen atom) | 95.2 |
| C-H | CS[CH]OCC(F)(F)F + [H] (hydrogen atom) | 94.7 |
| C-O | CSC[O] + [CH2]C(F)(F)F | 84.5 |
| C-O | [CH2]SC + [O]CC(F)(F)F | 80.4 |
| C-S | [CH3] (methyl radical) + FC(F)(F)COC[S] | 74.7 |
| C-S | C[S] + [CH2]OCC(F)(F)F | 72.6 |

## CSCOCCN

| bond | radicals formed | bond dissociation enthalpy (kcal/mol) |
| --- | --- | --- |
| N-H | CSCOCC[NH] + [H] (hydrogen atom) | 100.7 |
| C-H | CSCO[CH]CN + [H] (hydrogen atom) | 96.4 |
| C-H | [CH2]SCOCCN + [H] (hydrogen atom) | 94.3 |
| C-H | CS[CH]OCCN + [H] (hydrogen atom) | 93.7 |
| C-H | CSCOC[CH]N + [H] (hydrogen atom) | 92.9 |
| C-N | [CH2]COCSC + [NH2] (amino radical) | 87.0 |
| C-O | CSC[O] + [CH2]CN | 86.0 |
| C-C | [CH2]OCSC + [CH2]N | 80.9 |
| C-O | [CH2]SC + NCC[O] | 79.4 |
| C-S | [CH3] (methyl radical) + NCCOC[S] | 73.9 |
| C-S | C[S] + [CH2]OCCN | 71.1 |

## CSCOCCO

| bond | radicals formed | bond dissociation enthalpy (kcal/mol) |
| --- | --- | --- |
| O-H | CSCOCC[O] + [H] (hydrogen atom) | 107.0 |
| C-H | CSCO[CH]CO + [H] (hydrogen atom) | 97.4 |
| C-O | [CH2]COCSC + [OH] (hydroxyl radical) | 96.2 |
| C-H | CSCOC[CH]O + [H] (hydrogen atom) | 95.3 |
| C-H | [CH2]SCOCCO + [H] (hydrogen atom) | 94.7 |
| C-H | CS[CH]OCCO + [H] (hydrogen atom) | 94.0 |
| C-O | CSC[O] + [CH2]CO | 86.6 |
| C-C | [CH2]OCSC + [CH2]O | 85.8 |
| C-O | [CH2]SC + [O]CCO | 79.9 |
| C-S | [CH3] (methyl radical) + OCCOC[S] | 74.3 |
| C-S | C[S] + [CH2]OCCO | 71.5 |

## CSCOCF

| bond | radicals formed | bond dissociation enthalpy (kcal/mol) |
| --- | --- | --- |
| C-F | [CH2]OCSC + [F] (fluorine atom) | 116.2 |
| C-H | CSCO[CH]F + [H] (hydrogen atom) | 100.2 |
| C-H | [CH2]SCOCF + [H] (hydrogen atom) | 95.0 |
| C-H | CS[CH]OCF + [H] (hydrogen atom) | 94.9 |
| C-O | CSC[O] + [CH2]F | 92.8 |
| C-O | [CH2]SC + [O]CF | 77.3 |
| C-S | [CH3] (methyl radical) + FCOC[S] | 74.3 |
| C-S | C[S] + [CH2]OCF | 72.6 |

## CSCOCN(C)C

| bond | radicals formed | bond dissociation enthalpy (kcal/mol) |
| --- | --- | --- |
| C-H | [CH2]SCOCN(C)C + [H] (hydrogen atom) | 94.5 |
| C-H | CSCO[CH]N(C)C + [H] (hydrogen atom) | 93.8 |
| C-H | CS[CH]OCN(C)C + [H] (hydrogen atom) | 93.1 |
| C-H | [CH2]N(C)COCSC + [H] (hydrogen atom) | 92.4 |
| C-N | [CH2]OCSC + C[N]C | 81.3 |
| C-O | CSC[O] + [CH2]N(C)C | 80.8 |
| C-N | C[N]COCSC + [CH3] (methyl radical) | 79.7 |
| C-O | [CH2]SC + CN(C)C[O] | 78.9 |
| C-S | [CH3] (methyl radical) + CN(C)COC[S] | 73.9 |
| C-S | C[S] + [CH2]OCN(C)C | 71.0 |